Reaction thermochemistry, computed (isolated molecules, 298.15 K, from a machine-learned potential, ±0.6 kcal/mol)

| reaction | type | ΔH (kcal/mol) | Gibbs energy of reaction (kcal/mol) |
| --- | --- | --- | --- |
| O=C1CCCN1O + chlorine (ClCl) = O=C1CCC(Cl)N1O + hydrogen chloride (Cl) | chlorination of a saturated carbon | -31.8 | -31.2 |
| O=C1CCCN1O + chlorine (ClCl) = O=C1C(Cl)CCN1O + hydrogen chloride (Cl) | chlorination of a saturated carbon | -26.4 | -26.0 |